# Tautomers, calculated (isolated molecules, 298.15 K, machine-learned potential, ±1.5 kJ/mol)

tautomer A: tautomer B | ΔH (A to B) (kJ/mol) | ΔG (A to B) (kJ/mol)
C=C1N=CNC=C1Cl: Cc1ncncc1Cl | -84 | -84
C=C1NC=NC=C1Cl: Cc1ncncc1Cl | -76 | -78